## Enthalpies of isomers (calculated, isolated molecules, 298.15 K)

### C6H11ClN2O (±0.2 kcal/mol)

| isomer | ΔH relative to the lowest isomer listed (kcal/mol) |
| --- | --- |
| Cl[C@@H]1CC[C@@H]2OCN[C@H]2N1 | 11.4 |
| Cl[C@@H]1CC[C@H]2OCN[C@@H]2N1 | 8.2 |
| Cl[C@@H]1CC[C@H]2OCN[C@H]2N1 | 0.9 |
| Cl[C@@H]1CC[C@@H]2OCN[C@@H]2N1 | 0.0 |

### C8H12O4 (±0.5 kcal/mol)

| isomer | ΔH relative to the lowest isomer listed (kcal/mol) |
| --- | --- |
| C=CCCC(=O)[C@@H](O)C(=O)OC | 19.2 |
| C=CC[C@@H](O)C(=O)CC(=O)OC | 17.0 |
| C=CC[C@@H](O)C(=O)COC(C)=O | 15.0 |
| C=C(C)[C@@H](O)C(=O)CC(=O)OC | 14.1 |
| O=C(O)C[C@@H](O)C(=O)CC1CC1 | 11.1 |
| CC(=O)CC(=O)[C@@H](O)CC(C)=O | 3.7 |
| CC(=O)CCC(=O)[C@@H](O)C(C)=O | 1.7 |
| C=C(C)[C@@H](O)C(=O)CCC(=O)O | 0.0 |

### C6H11NO2 (±0.19 kcal/mol)

| isomer | ΔH relative to the lowest isomer listed (kcal/mol) |
| --- | --- |
| C/C(=C/C(=O)O)N(C)C | 3.6 |
| C/C(=C\C(=O)O)N(C)C | 0.0 |